Computed bonds broken and formed (isolated molecules, 298.15 K, bond dissociation enthalpies in kJ/mol, from a machine-learned potential, ±1.9 kJ/mol):

CN(C)C(=O)CC(F)F + F → O=C(F)CC(F)F + CNC
Broken: C-N in CN(C)C(=O)CC(F)F 386, F-H in F 570
Formed: C-F in O=C(F)CC(F)F 508, N-H in CNC 393
ΔH = 956 - 901 = 55 kJ/mol

[N-]=[N+]=NCC[N+](=O)[O-] + [H][H] → C[N+](=O)[O-] + CN=[N+]=[N-]
Broken: C-C in [N-]=[N+]=NCC[N+](=O)[O-] 338, H-H in [H][H] 435
Formed: C-H in C[N+](=O)[O-] 423, C-H in CN=[N+]=[N-] 384
ΔH = 773 - 807 = -34 kJ/mol

CCCCCCCN + [H][H] → CN + CCCCCC
Broken: C-C in CCCCCCCN 342, H-H in [H][H] 435
Formed: C-H in CN 388, C-H in CCCCCC 424
ΔH = 777 - 812 = -35 kJ/mol